# Proton affinities (calculated, gas phase, 298.15 K, from a machine-learned potential, ±1.8 kJ/mol)

## O=C(Cl)CBr

ion formed	atom	proton affinity (kJ/mol)
[OH+]=C(Cl)CBr	O	738.5

## O=C(Cl)CC1CO1

ion formed	atom	proton affinity (kJ/mol)
O=C(Cl)CC1C[OH+]1	O	806.1

## O=C(Cl)CCCl

ion formed	atom	proton affinity (kJ/mol)
[OH+]=C(Cl)CCCl	O	754.0